# Isomers, computed (isolated molecules, 298.15 K)

## C12H17N3O2 (±1.1 kJ/mol)

isomer	ΔH relative to the lowest isomer listed (kJ/mol)
NC(=O)[C@H]1CCOCC[C@H]1Cc1ncccn1	0.0
NC(=O)[C@H]1CCOCC[C@@H]1Cc1ncccn1	2.8

## C10H15NO5 (±1.1 kJ/mol)

isomer	ΔH relative to the lowest isomer listed (kJ/mol)
CCOc1nocc1/C=C(\OC)OCCO	10.1
CCOc1nocc1/C=C(/OC)OCCO	0.0

## C11H17N (±0.9 kJ/mol)

isomer	ΔH relative to the lowest isomer listed (kJ/mol)
C#CC[C@H](C=C)N/C=C/C(C)C	0.3
C#CC[C@H](C=C)N/C=C\C(C)C	0.0

## C12H11N3O (±1.1 kJ/mol)

isomer	ΔH relative to the lowest isomer listed (kJ/mol)
C/C(=N\c1ccco1)c1cnnc2c1CC2	0.0
C/C(=N/c1ccco1)c1cnnc2c1CC2	8.8

## C7H12OS (±0.8 kJ/mol)

isomer	ΔH relative to the lowest isomer listed (kJ/mol)
C=C(CC)CO/C=C\S	0.0
C=C(CC)CO/C=C/S	5.5

## C7H10F3NO2 (±2 kJ/mol)

isomer	ΔH relative to the lowest isomer listed (kJ/mol)
COC(=O)N1CC[C@H](C(F)(F)F)C1	10.4
N[C@H](C(=O)OCC(F)(F)F)C1CC1	128.6
O=C(O)[C@H](NC1CCC1)C(F)(F)F	106.8
CC(=O)O[C@H]1CCN(C(F)(F)F)C1	24.7
N[C@H](C(=O)OCC1CC1)C(F)(F)F	126.0
COC(=O)[C@H]1CCN(C(F)(F)F)C1	47.6
NC(=O)[C@H]1CCC[C@@H](C(F)(F)F)O1	0.0
CC(=O)ON1CC[C@H](C(F)(F)F)C1	163.3

## C13H18N6S (±1.3 kJ/mol)

isomer	ΔH relative to the lowest isomer listed (kJ/mol)
C(=N\c1nnc[nH]1)/C1(Sc2ccn[nH]2)CCCCCC1	0.0
C(=N/c1nnc[nH]1)/C1(Sc2ccn[nH]2)CCCCCC1	38.7

## C14H13F2N5O (±4 kJ/mol)

isomer	ΔH relative to the lowest isomer listed (kJ/mol)
CCc1[nH]c(NN)c(Oc2cc3ccc(F)cc3nn2)c1F	256.0
N#C[C@H](CCCc1ccncn1)C(=O)c1c[nH]c(C(F)F)n1	0.0